## Reaction energies, computed (isolated molecules, 298.15 K, from a machine-learned potential, ±0.04 eV)

reaction: type; reaction enthalpy (eV)
N#CC(C(Cl)OC(F)(F)F)[N+](=O)[O-] + Cl = N#CC(COC(F)(F)F)[N+](=O)[O-] + ClCl: reverse of the chlorination of a saturated carbon; 1.097
NC(=O)C(COC(F)(F)F)[N+](=O)[O-] = N#CC(COC(F)(F)F)[N+](=O)[O-] + O: reverse of the addition of water to the C≡N bond; 1.143
N#CC(COC(F)(F)F)c1ccc([N+](=O)[O-])s1 + O = N#CC(COC(F)(F)F)c1cccs1 + O[N+](=O)[O-]: reverse of the nitration of the aromatic ring with nitric acid; 1.059
N#CC(COC(F)(F)F)c1sccc1[N+](=O)[O-] + O = N#CC(COC(F)(F)F)c1cccs1 + O[N+](=O)[O-]: reverse of the nitration of the aromatic ring with nitric acid; 1.203
N#CC(Cl)(COc1ccccc1)c1ccc(N)cc1 + Cl = N#CC(COc1ccccc1)c1ccc(N)cc1 + ClCl: reverse of the chlorination of a saturated carbon; 1.038
CC#N + Nc1ccc(CCOc2ccccc2)cc1 = N#CC(COc1ccccc1)c1ccc(N)cc1 + C: reverse of the exchange of groups with methane; -0.040
CCS + N#CCB(O)O = N#CC(CS)B(O)O + C: reverse of the exchange of groups with methane; -0.084
NC(=O)C(CS)B(O)O = N#CC(CS)B(O)O + O: reverse of the addition of water to the C≡N bond; 0.893